## Calculated enthalpies of isomers (isolated molecules, 298.15 K)

### C9H16O2Si (±0.5 kcal/mol)

isomer: enthalpy above the lowest of these (kcal/mol)
C=CCC(=O)C(=O)C[Si](C)(C)C: 0.0
C=C[C@@H](O/C=C/C=O)[Si](C)(C)C: 24.2
C=CO[C@@H](/C=C/C=O)[Si](C)(C)C: 25.2
C=CO[C@@H](C=O)/C=C/[Si](C)(C)C: 28.0
C[Si](C)(C)/C=C/[C@@H](C=O)[C@@H]1CO1: 34.0

### C10H13FN2O2 (±0.2 kcal/mol)

N#C[C@@H]1CC[C@@H]2CNC[C@]2(F)[C@@H]1C(=O)O: 0.0
N#C[C@@H]1CC[C@@H]2CNC[C@]2(F)[C@H]1C(=O)O: 0.3
N#C[C@@H]1CC[C@@H]2CNC[C@@]2(F)[C@@H]1C(=O)O: 1.4
N#C[C@@H]1CC[C@@H]2CNC[C@@]2(F)[C@H]1C(=O)O: 1.9

### C9H17N5O2 (±0.3 kcal/mol)

C[C@@H](COC(C)(C)C)c1nnnn1/C=N/O: 0.0
C[C@@H](COC(C)(C)C)c1nnnn1/C=N\O: 0.3

### C12H11NO (±0.2 kcal/mol)

C=C(/C=C/c1ccc(C#N)cc1)CO: 0.0
C=C(/C=C\c1ccc(C#N)cc1)CO: 5.6

### C6H9F2NO (±0.5 kcal/mol)

CC[C@@H]1C(=O)N[C@H]1C(F)F: 0.0
N#C[C@@H](CCO)CC(F)F: 3.3
CCCC(=O)/N=C/C(F)F: 8.6
CN(/C=C/C(F)F)CC=O: 25.5
C=CO[C@@H](/C=C\N)C(F)F: 30.6
C#CCC[C@@](N)(O)C(F)F: 33.1

### C8H12O3 (±0.5 kcal/mol)

O=C(O)C[C@@H]1CCC=C1CO: 0.0
CC(=O)O[C@@H]1C=CCC[C@H]1O: 2.0
CC(=O)OCC(=C=O)C(C)C: 13.5

### C14H24NO4PS (±0.3 kcal/mol)

CS[C@@H]1[C@@H](/C=N\O)CC[C@H]1C(=O)C[C@]1(P(C)C)COCO1: 0.0
CS[C@@H]1[C@@H](C(=O)C[C@]2(P(C)C)COCO2)CC[C@@H]1/C=N/O: 2.7
CS[C@@H]1[C@@H](C(=O)C[C@@]2(P(C)C)COCO2)CC[C@@H]1/C=N\O: 3.6
CS[C@@H]1[C@H](/C=N/O)CC[C@@H]1C(=O)C[C@@]1(P(C)C)COCO1: 3.9

### C15H25NO5S (±0.3 kcal/mol)

CC(=O)[C@@]1(C(N)=O)CCS[C@@H](O[C@H]2CCCOCOC2)CC1: 0.0
CC(=O)[C@@]1(C(N)=O)CCS[C@H](O[C@H]2CCCOCOC2)CC1: 0.3
CC(=O)[C@@]1(C(N)=O)CCS[C@@H](O[C@@H]2CCCOCOC2)CC1: 0.4
CC(=O)[C@@]1(C(N)=O)CCS[C@H](O[C@@H]2CCCOCOC2)CC1: 0.8